**Isomers of C10H11NO3, computed (gas phase, 298.15 K, ±1 kJ/mol)**

isomer	enthalpy above the lowest of these (kJ/mol)
O=C(/C=C\[C@H](O)c1ccncc1)CO	1.5
O=C(/C=C/[C@H](O)c1ccncc1)CO	0.0